## Calculated geometry and vibrations (isolated molecules, Å, at the energy minimum)

### CC(=O)O[C@@H](C[Si](C)(C)C)C(C)C, C10H22O2Si

Vibrational wavenumbers, cm⁻¹: 37, 44, 52, 69, 82, 88, 110, 149, 158, 161, 169, 177, 200, 205, 216, 220, 240, 259, 272, 308, 330, 387, 441, 497, 580, 606, 621, 646, 674, 678, 702, 703, 728, 778, 789, 843, 862, 881, 883, 916, 933, 947, 976, 997, 1045, 1072, 1093, 1115, 1135, 1207, 1216, 1239, 1288, 1289, 1291, 1297, 1342, 1370, 1383, 1401, 1407, 1414, 1424, 1458, 1459, 1460, 1462, 1472, 1473, 1477, 1480, 1488, 1496, 1502, 1513, 1522, 1788, 3025, 3026, 3026, 3029, 3032, 3035, 3041, 3064, 3067, 3082, 3104, 3107, 3108, 3109, 3110, 3112, 3114, 3117, 3119, 3124, 3138, 3179
Zero-point energy: 190.9 kcal/mol
Entropy at 298.15 K (vibrations below 60 cm^-1 counted as 60): 581.9 J/(mol K)
Rotational constants (GHz): 0.886, 0.441, 0.356

35
CC(=O)O[C@@H](C[Si](C)(C)C)C(C)C
C -1.0001 2.2758 -0.3572
H 3.6386 -0.8821 1.1738
H 2.2127 2.1035 -0.2767
H -2.4849 1.4810 1.8263
H -0.9417 3.3135 -0.0294
H -2.0258 2.0768 -0.6671
H -0.0268 -1.6104 -0.9750
Si 2.0271 -0.3683 -0.6322
H 2.4879 -1.2508 -2.9012
H 2.2862 1.6928 -1.9882
C 2.8030 -1.5114 -1.8895
H 3.6893 1.4286 -0.9585
O -1.7606 -2.5604 0.7160
C -1.4239 1.6232 2.0293
H 2.1679 -0.1869 1.8488
C -0.5975 1.3436 0.7792
H 2.5163 -2.5481 -1.7080
C 0.1578 -0.5470 -0.7987
H -0.1836 -0.0183 -1.6927
O -2.0794 -0.4084 0.1353
H -0.3938 -0.7354 1.2617
H -0.3524 2.1657 -1.2255
H 0.4531 1.5281 1.0235
C 2.5994 1.3771 -0.9914
H -4.2604 -2.8316 0.2598
H -1.2780 2.6500 2.3630
H 3.8919 -1.4533 -1.8561
C 2.5508 -0.8715 1.0900
C -3.9399 -1.8261 0.0122
H -1.1428 0.9574 2.8460
H 2.1871 -1.8717 1.3309
C -0.6767 -0.1311 0.3987
H -4.5222 -1.0942 0.5676
C -2.4820 -1.6727 0.3340
H -4.0966 -1.6374 -1.0484

### CC(=O)O[C@@H](Cc1ccc(C#N)cc1)C(N)=O, C12H12N2O3

Vibrational wavenumbers, cm⁻¹: 19, 41, 51, 56, 68, 87, 95, 125, 144, 171, 210, 260, 307, 312, 357, 380, 403, 411, 425, 513, 526, 541, 549, 570, 604, 640, 650, 656, 695, 733, 778, 817, 845, 862, 873, 943, 957, 980, 998, 1020, 1033, 1043, 1072, 1085, 1116, 1130, 1200, 1210, 1220, 1236, 1267, 1288, 1318, 1340, 1354, 1381, 1411, 1424, 1446, 1480, 1488, 1490, 1548, 1611, 1614, 1660, 1766, 1810, 2280, 3064, 3077, 3093, 3133, 3138, 3175, 3184, 3190, 3207, 3209, 3610, 3752
Zero-point energy: 141.3 kcal/mol
Entropy at 298.15 K (vibrations below 60 cm^-1 counted as 60): 549.9 J/(mol K)
Rotational constants (GHz): 0.706, 0.301, 0.249

29
CC(=O)O[C@@H](Cc1ccc(C#N)cc1)C(N)=O
H 1.6996 2.6917 1.5767
H 1.4002 -2.0628 -1.0980
H -1.4348 2.6323 -1.3461
H 1.0447 -2.2072 1.3689
C 1.3819 0.9873 0.3040
C 0.9720 -1.0617 -1.0953
N -2.2983 -1.7523 0.1522
C -1.1809 -2.1901 -0.4605
H -2.6011 -0.8037 0.0442
C 1.3520 -0.5126 2.6438
H 1.4088 1.5688 -0.6087
H -2.7413 -2.3583 0.8178
H -0.6111 -1.6327 -2.4310
C 1.1948 -0.3936 0.2324
O -1.2034 0.0359 -1.3687
C 1.5495 1.6232 1.5254
C -1.8026 2.1311 -2.2396
N 1.8442 2.0456 4.9903
C 1.5317 0.8705 2.7006
H -1.6705 2.7661 -3.1076
C -0.5117 -1.2211 -1.4269
O -0.7023 -3.2963 -0.2935
H -2.8589 1.9179 -2.0890
H 1.3489 -1.0888 3.5575
C 1.7056 1.5198 3.9678
H 1.4355 -0.4866 -1.8947
C -1.0501 0.8515 -2.4391
O -0.3877 0.5619 -3.3984
C 1.1854 -1.1356 1.4154

### CC(=O)O[C@@H](Cc1ccc(Cl)cc1)C1CCC1, C14H17ClO2

Vibrational wavenumbers, cm⁻¹: 22, 38, 43, 44, 64, 79, 83, 107, 142, 156, 217, 259, 268, 299, 314, 379, 400, 416, 452, 468, 535, 568, 606, 624, 643, 662, 691, 734, 762, 788, 829, 844, 851, 894, 920, 938, 943, 959, 965, 976, 986, 1004, 1036, 1039, 1060, 1071, 1078, 1119, 1125, 1140, 1162, 1190, 1196, 1218, 1235, 1255, 1262, 1266, 1277, 1284, 1293, 1312, 1326, 1337, 1366, 1391, 1407, 1414, 1440, 1482, 1483, 1489, 1490, 1493, 1518, 1531, 1621, 1648, 1790, 3048, 3063, 3064, 3066, 3068, 3072, 3075, 3105, 3116, 3124, 3138, 3143, 3175, 3175, 3179, 3211, 3212
Zero-point energy: 177.1 kcal/mol
Entropy at 298.15 K (vibrations below 60 cm^-1 counted as 60): 560.1 J/(mol K)
Rotational constants (GHz): 0.709, 0.203, 0.171

34
CC(=O)O[C@@H](Cc1ccc(Cl)cc1)C1CCC1
C -2.3609 -1.4562 0.5520
H 1.6523 2.1641 -0.6887
C -1.9248 -0.2640 -0.0282
H 0.3855 -0.4886 -1.5167
O 0.7306 -0.5477 3.1491
C 1.0523 0.0704 -0.8580
C -3.7732 -1.8880 -1.3331
C -3.3598 -0.7071 -1.9321
H 0.6091 1.9134 -2.1062
H 2.7097 -1.3411 -1.4785
H 3.2184 1.4702 2.9199
H 0.4876 -1.0574 0.8802
H -0.8853 1.5897 0.2629
C 1.4082 0.3422 2.7000
C -3.2829 -2.2715 -0.0915
C 2.3423 1.1993 3.5017
C 1.3627 1.4585 -1.4661
H 3.1372 -0.1306 -0.2488
O 1.4013 0.7110 1.4065
H -3.6222 -3.1918 0.3600
H 2.6242 0.6722 4.4065
H -2.1097 1.0192 -1.7361
C 2.5200 -0.3310 -1.1229
H 3.5141 1.4128 -2.1725
C 0.5026 -0.0195 0.5443
H 2.3655 0.4817 -3.1493
H -3.7562 -0.4244 -2.8961
H 1.8203 2.1152 3.7758
Cl -4.9191 -2.9017 -2.1458
C -2.4356 0.0967 -1.2730
C -0.8971 0.5783 0.6735
H -1.9754 -1.7473 1.5211
H -1.1411 0.6468 1.7336
C 2.5994 0.8262 -2.1434

### CC(=O)O[C@@H](Cc1ccc(Cl)cc1)[C@@H]1CO1, C12H13ClO3

Vibrational wavenumbers, cm⁻¹: 24, 39, 45, 56, 68, 87, 101, 133, 173, 190, 266, 283, 311, 341, 378, 389, 416, 418, 492, 512, 561, 612, 643, 650, 692, 735, 811, 830, 845, 852, 884, 913, 932, 965, 974, 987, 1015, 1036, 1065, 1071, 1078, 1101, 1119, 1124, 1150, 1162, 1174, 1197, 1228, 1238, 1282, 1289, 1308, 1326, 1327, 1348, 1385, 1412, 1439, 1468, 1481, 1488, 1494, 1532, 1537, 1621, 1648, 1794, 3052, 3067, 3089, 3112, 3115, 3134, 3143, 3175, 3177, 3182, 3211, 3212, 3212
Zero-point energy: 143.6 kcal/mol
Entropy at 298.15 K (vibrations below 60 cm^-1 counted as 60): 535.9 J/(mol K)
Rotational constants (GHz): 1.002, 0.216, 0.195

29
CC(=O)O[C@@H](Cc1ccc(Cl)cc1)[C@@H]1CO1
H -1.2408 -1.4461 -0.4939
C -0.2747 -1.0330 -0.1987
C 2.3417 0.6895 -2.3419
C 0.0332 -1.4625 2.8417
C 0.3717 -0.3211 -1.3546
O -1.4888 2.0957 1.5573
Cl 2.3328 1.9457 -4.7335
H 2.3192 -0.3187 -0.4530
H -1.8746 2.7866 -0.4189
C -0.4772 -0.0951 0.9895
H 0.4614 0.3952 1.2476
C 1.7313 -0.0088 -1.3080
C 1.5803 1.0787 -3.4366
C -1.5263 0.9382 0.7276
H 0.3561 -1.8571 0.1321
H -1.4160 -2.7310 3.7627
H -0.3450 1.0835 -4.3735
C -1.1555 2.2373 0.1740
C -0.3669 0.0802 -2.4652
H -0.8640 -1.3918 4.7581
C -0.5430 -2.1476 4.0432
O 1.1994 -1.4394 2.5403
H -2.5245 0.5541 0.5422
O -0.9315 -0.8455 2.1306
H -0.1116 2.4430 -0.0273
H 0.2129 -2.7798 4.4943
H 3.3943 0.9277 -2.3064
C 0.2281 0.7778 -3.5108
H -1.4219 -0.1555 -2.5191

### CC(=O)O[C@@H](Cc1ccc(Cl)cc1)[C@H]1CO1, C12H13ClO3

Vibrational wavenumbers, cm⁻¹: 23, 30, 41, 54, 73, 78, 96, 139, 168, 184, 258, 302, 306, 344, 364, 383, 416, 439, 481, 514, 554, 607, 643, 657, 678, 733, 824, 832, 842, 852, 868, 893, 943, 964, 976, 982, 1010, 1037, 1064, 1072, 1087, 1116, 1120, 1129, 1151, 1167, 1190, 1197, 1224, 1234, 1274, 1281, 1299, 1312, 1339, 1357, 1381, 1411, 1439, 1471, 1480, 1486, 1488, 1532, 1537, 1622, 1648, 1802, 3048, 3065, 3088, 3105, 3123, 3129, 3140, 3175, 3183, 3184, 3210, 3212, 3227
Zero-point energy: 143.5 kcal/mol
Entropy at 298.15 K (vibrations below 60 cm^-1 counted as 60): 537.0 J/(mol K)
Rotational constants (GHz): 0.850, 0.233, 0.204

29
CC(=O)O[C@@H](Cc1ccc(Cl)cc1)[C@H]1CO1
H -0.3618 -0.3466 2.4167
C -0.4491 3.3552 1.6868
C -1.0136 -3.5567 -1.0756
H -2.2562 -1.4054 1.2060
H -1.2366 3.4329 0.9499
C -1.9490 -2.9226 -0.2695
C 0.5551 1.7448 -1.3703
C 0.3240 -3.1886 -1.0448
H 1.3561 2.1650 2.1119
O -0.6690 2.3752 2.7124
C -1.5303 -1.9011 0.5741
H 1.0366 -3.6981 -1.6765
H 1.7650 -1.8699 -0.1700
H 1.2785 -0.4620 1.7805
O -0.4711 2.3703 -1.4197
H 2.5338 2.0155 -2.1028
C 0.2286 -0.3618 1.4995
C 0.0323 0.9809 0.8144
C -0.1935 -1.5074 0.6230
H 1.7034 0.6084 -2.7509
H -0.0120 4.2809 2.0360
C 0.3383 2.1277 1.7350
C 0.7242 -2.1637 -0.1951
H -0.9888 1.0806 0.4467
H 1.2471 2.2359 -3.3151
C 1.5748 1.6503 -2.4642
H -2.9842 -3.2276 -0.3033
O 0.9412 1.0166 -0.3003
Cl -1.5238 -4.8285 -2.1350

### CC(=O)O[C@@H](Cc1ccc(F)cc1)[N+](=O)[O-], C10H10FNO4

Vibrational wavenumbers, cm⁻¹: 27, 42, 53, 65, 78, 98, 111, 138, 192, 205, 324, 338, 354, 379, 421, 428, 443, 492, 524, 570, 591, 643, 649, 680, 727, 729, 803, 832, 848, 855, 875, 946, 956, 971, 979, 1007, 1036, 1045, 1073, 1114, 1146, 1180, 1232, 1237, 1251, 1268, 1315, 1323, 1343, 1373, 1382, 1402, 1414, 1453, 1479, 1479, 1486, 1555, 1632, 1645, 1662, 1833, 3067, 3072, 3129, 3132, 3143, 3186, 3188, 3189, 3217, 3218
Zero-point energy: 121.9 kcal/mol
Entropy at 298.15 K (vibrations below 60 cm^-1 counted as 60): 516.9 J/(mol K)
Rotational constants (GHz): 0.938, 0.327, 0.285

26
CC(=O)O[C@@H](Cc1ccc(F)cc1)[N+](=O)[O-]
H -0.9734 3.6166 1.0138
F 4.2537 -1.0848 -1.7056
H 0.2850 -2.8851 -0.6599
H -1.7722 -1.6626 -1.0772
C 2.9259 -0.9942 -1.5300
C 0.9335 0.3100 -1.5659
H 2.7470 -3.0514 -0.9857
O -1.4659 -2.2983 1.4434
H -2.7106 -0.2561 0.6667
H 0.1620 2.8249 2.0997
H -1.7449 0.0088 -1.6338
N -1.0266 -1.1597 1.4775
H -1.3168 3.5647 2.7641
C -1.6071 1.7281 1.7530
C 2.2245 -2.1199 -1.1431
C 0.8494 -2.0146 -0.9673
H 2.8954 1.0761 -2.0539
H 0.4338 1.2554 -1.7264
C -1.6452 -0.2102 0.4579
C -1.2917 -0.6967 -0.9376
C 0.1907 -0.8033 -1.1733
O -0.1552 -0.7461 2.2124
C 2.3073 0.2237 -1.7489
C -0.8928 3.0273 1.9244
O -1.1322 1.0673 0.6490
O -2.4737 1.2802 2.4469